Isomers (computed, gas phase, 298.15 K, from a machine-learned potential, ±0.2 kcal/mol)

C11H10FNO3

isomer: relative enthalpy (kcal/mol)
O=C1NC(=O)[C@H](c2ccc(F)cc2)[C@H]1CO: 0.0
O=C1NC(=O)[C@H](c2ccc(F)cc2)[C@@H]1CO: 1.8

C8H9NO

N#CC[C@@H]1C=C[C@H](O)C=C1: 0.0
N#CC[C@@H]1C=C[C@@H](O)C=C1: 1.4

C9H11N

C=C[C@H]1C=CCC[C@@H]1C#N: 0.0
C=C[C@H]1C=CCC[C@H]1C#N: 0.1

C17H24BrNO2S2Si

C[Si](C)(CS)[C@](CO)(Cc1occ2ccccc12)[C@]1(S)NC[C@H]1Br: 0.0
C[Si](C)(CS)[C@](CO)(Cc1occ2ccccc12)[C@@]1(S)NC[C@@H]1Br: 0.7
C[Si](C)(CS)[C@](CO)(Cc1occ2ccccc12)[C@]1(S)NC[C@@H]1Br: 2.6
C[Si](C)(CS)[C@](CO)(Cc1occ2ccccc12)[C@@]1(S)NC[C@H]1Br: 3.3

C6H10FNO

CN(/C=C/CF)CC=O: 0.0
CN(/C=C\CF)CC=O: 3.2

C13H18F3N3O2

Cc1conc1N[C@H]1CCN[C@H]2C[C@H](OC(F)(F)F)[C@H]2C1: 0.0
Cc1conc1N[C@H]1CCN[C@H]2C[C@@H](OC(F)(F)F)[C@H]2C1: 0.9
Cc1conc1N[C@H]1CCN[C@H]2C[C@@H](OC(F)(F)F)[C@@H]2C1: 1.7
Cc1conc1N[C@H]1CCN[C@@H]2C[C@H](OC(F)(F)F)[C@H]2C1: 3.5